Conformers, computed (isolated molecules, atoms numbered as in the SMILES, hydrogens last, ±0.4 kJ/mol)

**O=C(CNO)Nc1cnc(CCO)cc1NC(=O)NC1CCC1**

| conformer | shape | energy above the lowest (kJ/mol) |
| --- | --- | --- |
| 1 | O1-C2-C3-N4 158°; C2-C3-N4-O5 -83°; C3-N4-O5-H27 131°; O1-C2-N6-C7 -9°; C2-N6-C7-C8 -135°; hydrogen bond O13-H···N9 2.01 Å; hydrogen bond N16-H···O1 1.82 Å | 0.0 |
| 2 | O1-C2-C3-N4 164°; C2-C3-N4-O5 -75°; C3-N4-O5-H27 -54°; O1-C2-N6-C7 -10°; C2-N6-C7-C8 -132°; hydrogen bond O13-H···N9 2.01 Å; hydrogen bond N16-H···O1 1.84 Å | 14.5 |
| 3 | O1-C2-C3-N4 -156°; C2-C3-N4-O5 179°; C3-N4-O5-H27 121°; O1-C2-N6-C7 18°; C2-N6-C7-C8 -40°; hydrogen bond N4-H···O18 2.29 Å; hydrogen bond O13-H···N9 2.02 Å | 18.1 |
| 4 | O1-C2-C3-N4 12°; C2-C3-N4-O5 -75°; C3-N4-O5-H27 97°; O1-C2-N6-C7 -8°; C2-N6-C7-C8 -133°; hydrogen bond O13-H···N9 2.01 Å; hydrogen bond N16-H···O1 1.82 Å | 22.1 |
| 5 | O1-C2-C3-N4 10°; C2-C3-N4-O5 59°; C3-N4-O5-H27 -64°; O1-C2-N6-C7 0°; C2-N6-C7-C8 43°; hydrogen bond O5-H···O1 2.09 Å; hydrogen bond N6-H···O18 1.83 Å | 24.2 |

**COc1ccc(CSSCCl)cc1**

| conformer | shape | energy above the lowest (kJ/mol) |
| --- | --- | --- |
| 1 | C1-O2-C3-C4 1°; C5-C6-C7-S8 104°; C6-C7-S8-S9 -60°; C7-S8-S9-C10 89°; S8-S9-C10-Cl11 68° | 0.0 |
| 2 | C1-O2-C3-C4 3°; C5-C6-C7-S8 -97°; C6-C7-S8-S9 58°; C7-S8-S9-C10 -90°; S8-S9-C10-Cl11 174° | 0.4 |
| 3 | C1-O2-C3-C4 0°; C5-C6-C7-S8 102°; C6-C7-S8-S9 -57°; C7-S8-S9-C10 -89°; S8-S9-C10-Cl11 77° | 1.9 |
| 4 | C1-O2-C3-C4 1°; C5-C6-C7-S8 -76°; C6-C7-S8-S9 -56°; C7-S8-S9-C10 -90°; S8-S9-C10-Cl11 77° | 2.8 |
| 5 | C1-O2-C3-C4 -1°; C5-C6-C7-S8 -90°; C6-C7-S8-S9 -177°; C7-S8-S9-C10 -91°; S8-S9-C10-Cl11 74° | 3.8 |

**CN(C)c1cnccc1CCNC(=O)c1nnsn1**

| conformer | shape | energy above the lowest (kJ/mol) |
| --- | --- | --- |
| 1 | C1-N2-C4-C5 -110°; C8-C9-C10-C11 -82°; C9-C10-C11-N12 -61°; C10-C11-N12-C13 -68°; C11-N12-C13-O14 -13° | 0.0 |
| 2 | C1-N2-C4-C5 23°; C8-C9-C10-C11 -91°; C9-C10-C11-N12 -69°; C10-C11-N12-C13 -174°; C11-N12-C13-O14 -1° | 0.2 |
| 3 | C1-N2-C4-C5 -103°; C8-C9-C10-C11 -90°; C9-C10-C11-N12 -68°; C10-C11-N12-C13 -176°; C11-N12-C13-O14 -1° | 6.5 |
| 4 | C1-N2-C4-C5 -21°; C8-C9-C10-C11 114°; C9-C10-C11-N12 -40°; C10-C11-N12-C13 -63°; C11-N12-C13-O14 -10° | 9.0 |
| 5 | C1-N2-C4-C5 -99°; C8-C9-C10-C11 -100°; C9-C10-C11-N12 179°; C10-C11-N12-C13 -79°; C11-N12-C13-O14 -1° | 10.2 |

**O=C(O)CC(F)(F)F**

| conformer | shape | energy above the lowest (kJ/mol) |
| --- | --- | --- |
| 1 | O1-C2-O3-H9 0°; O1-C2-C4-C5 0°; C2-C4-C5-F6 61° | 0.0 |
| 2 | O1-C2-O3-H9 178°; O1-C2-C4-C5 -135°; C2-C4-C5-F6 55° | 16.5 |
| 3 | O1-C2-O3-H9 -180°; O1-C2-C4-C5 0°; C2-C4-C5-F6 -180° | 25.0 |

**c1nnnc2c1OCNC2**

| conformer | shape | energy above the lowest (kJ/mol) |
| --- | --- | --- |
| 1 | differs in other angles | 0.0 |
| 2 | differs in other angles | 14.5 |

**Cc1ccnc(O)c1F**

| conformer | shape | energy above the lowest (kJ/mol) |
| --- | --- | --- |
| 1 | N5-C6-O7-H15 0° | 0.0 |
| 2 | N5-C6-O7-H15 -179° | 9.2 |